Conformers, calculated (gas phase, atoms numbered as in the SMILES, hydrogens last, ±0.4 kJ/mol)

CC(C)CSc1nnc(F)[nH]1:

conformer: shape, relative energy (kJ/mol)
1: C1-C2-C4-S5 68°; C2-C4-S5-C6 78°; C4-S5-C6-N7 4°, 0.0
2: C1-C2-C4-S5 64°; C2-C4-S5-C6 -98°; C4-S5-C6-N7 -7°, 3.4
3: C1-C2-C4-S5 63°; C2-C4-S5-C6 98°; C4-S5-C6-N7 6°, 3.7
4: C1-C2-C4-S5 172°; C2-C4-S5-C6 -180°; C4-S5-C6-N7 -2°, 5.2

CC(C)C[Si](C)(C)[C@H]([Si](C)(C)C)[Si](C)(C)c1ccn[nH]1:

1: C1-C2-C4-Si5 59°; C2-C4-Si5-C6 162°; C4-Si5-C8-Si9 -156°; Si5-C8-Si9-C10 -170°; Si5-C8-Si13-C14 83°, 0.0
2: C1-C2-C4-Si5 173°; C2-C4-Si5-C6 83°; C4-Si5-C8-Si9 53°; Si5-C8-Si9-C10 -89°; Si5-C8-Si13-C14 -73°, 5.1
3: C1-C2-C4-Si5 172°; C2-C4-Si5-C6 84°; C4-Si5-C8-Si9 -73°; Si5-C8-Si9-C10 152°; Si5-C8-Si13-C14 174°, 5.6
4: C1-C2-C4-Si5 170°; C2-C4-Si5-C6 -23°; C4-Si5-C8-Si9 -153°; Si5-C8-Si9-C10 -169°; Si5-C8-Si13-C14 -39°, 6.1
5: C1-C2-C4-Si5 174°; C2-C4-Si5-C6 86°; C4-Si5-C8-Si9 168°; Si5-C8-Si9-C10 36°; Si5-C8-Si13-C14 171°, 9.2

CC(C)C[Si](C)(C)[C@]12CC[C@H]1O[C@H](CNc1cccnn1)C2:

1: C1-C2-C4-Si5 71°; C2-C4-Si5-C6 -75°; C4-Si5-C8-C9 -80°; O12-C13-C14-N15 -57°; C13-C14-N15-C16 -94°, 0.0
2: C1-C2-C4-Si5 174°; C2-C4-Si5-C6 82°; C4-Si5-C8-C9 -74°; O12-C13-C14-N15 -56°; C13-C14-N15-C16 -94°, 1.1
3: C1-C2-C4-Si5 171°; C2-C4-Si5-C6 84°; C4-Si5-C8-C9 -56°; O12-C13-C14-N15 58°; C13-C14-N15-C16 178°, 4.2
4: C1-C2-C4-Si5 -83°; C2-C4-Si5-C6 -66°; C4-Si5-C8-C9 -74°; O12-C13-C14-N15 62°; C13-C14-N15-C16 74°, 5.4
5: C1-C2-C4-Si5 -65°; C2-C4-Si5-C6 65°; C4-Si5-C8-C9 59°; O12-C13-C14-N15 59°; C13-C14-N15-C16 176°, 8.0

CC(C)C[Si](C)(C)[C@]12CC[C@@H]1O[C@H](CNc1cccnn1)C2:

1: C1-C2-C4-Si5 -177°; C2-C4-Si5-C6 -76°; C4-Si5-C8-C9 -123°; O12-C13-C14-N15 -60°; C13-C14-N15-C16 -126°, 0.0
2: C1-C2-C4-Si5 62°; C2-C4-Si5-C6 40°; C4-Si5-C8-C9 -129°; O12-C13-C14-N15 -56°; C13-C14-N15-C16 -157°, 0.2
3: C1-C2-C4-Si5 -170°; C2-C4-Si5-C6 145°; C4-Si5-C8-C9 165°; O12-C13-C14-N15 59°; C13-C14-N15-C16 74°, 6.5
4: C1-C2-C4-Si5 172°; C2-C4-Si5-C6 -32°; C4-Si5-C8-C9 106°; O12-C13-C14-N15 177°; C13-C14-N15-C16 -74°, 9.1
5: C1-C2-C4-Si5 -169°; C2-C4-Si5-C6 42°; C4-Si5-C8-C9 -128°; O12-C13-C14-N15 176°; C13-C14-N15-C16 -75°, 9.7

CC(C)C[Si](C)(C)[C@H]1C[C@H]1OCn1cnnc1:

1: C1-C2-C4-Si5 -63°; C2-C4-Si5-C6 -154°; C4-Si5-C8-C9 -132°; C9-C10-O11-C12 -87°; C10-O11-C12-N13 69°, 0.0
2: C1-C2-C4-Si5 -63°; C2-C4-Si5-C6 -159°; C4-Si5-C8-C9 101°; C9-C10-O11-C12 -85°; C10-O11-C12-N13 71°, 0.3
3: C1-C2-C4-Si5 -176°; C2-C4-Si5-C6 165°; C4-Si5-C8-C9 -128°; C9-C10-O11-C12 -76°; C10-O11-C12-N13 -67°, 0.7
4: C1-C2-C4-Si5 62°; C2-C4-Si5-C6 40°; C4-Si5-C8-C9 -144°; C9-C10-O11-C12 -84°; C10-O11-C12-N13 70°, 1.5
5: C1-C2-C4-Si5 81°; C2-C4-Si5-C6 -55°; C4-Si5-C8-C9 102°; C9-C10-O11-C12 -76°; C10-O11-C12-N13 -67°, 4.3

CC(C)C[Si](C)(C)[C@H]1C[C@@H]1OCn1cnnc1:

1: C1-C2-C4-Si5 -169°; C2-C4-Si5-C6 -79°; C4-Si5-C8-C9 -155°; C9-C10-O11-C12 84°; C10-O11-C12-N13 66°, 0.0
2: C1-C2-C4-Si5 -68°; C2-C4-Si5-C6 -50°; C4-Si5-C8-C9 -174°; C9-C10-O11-C12 89°; C10-O11-C12-N13 -69°, 0.7
3: C1-C2-C4-Si5 -178°; C2-C4-Si5-C6 156°; C4-Si5-C8-C9 50°; C9-C10-O11-C12 -169°; C10-O11-C12-N13 65°, 0.8
4: C1-C2-C4-Si5 -77°; C2-C4-Si5-C6 57°; C4-Si5-C8-C9 174°; C9-C10-O11-C12 -174°; C10-O11-C12-N13 63°, 0.9
5: C1-C2-C4-Si5 -174°; C2-C4-Si5-C6 -85°; C4-Si5-C8-C9 54°; C9-C10-O11-C12 -170°; C10-O11-C12-N13 64°, 1.6